**Bond strengths (computed, isolated molecules, 298.15 K, some bonds left out, ±1.9 kJ/mol)**

COCC(CN)CO

| bond | radicals formed | bond dissociation enthalpy (kJ/mol) |
| --- | --- | --- |
| O-H | COCC(CN)C[O] + [H] | 446 |
| N-H | COCC(C[NH])CO + [H] | 418 |
| C-H | COC[C](CN)CO + [H] | 415 |
| C-O | [CH2]C(CN)COC + [OH] | 403 |
| C-H | [CH2]OCC(CN)CO + [H] | 403 |
| C-H | CO[CH]C(CN)CO + [H] | 398 |
| C-H | COCC([CH]O)CN + [H] | 392 |
| C-H | COCC([CH]N)CO + [H] | 387 |
| C-C | COC[CH]CN + [CH2]O | 373 |
| C-C | [CH2]OC + NC[CH]CO | 364 |
| C-N | [CH2]C(CO)COC + [NH2] | 361 |
| C-O | C[O] + [CH2]C(CN)CO | 357 |
| C-C | COC[CH]CO + [CH2]N | 350 |
| C-O | [CH3] + NCC(C[O])CO | 346 |

NCNC(=O)OCC=O

| bond | radicals formed | bond dissociation enthalpy (kJ/mol) |
| --- | --- | --- |
| N-H | NC[N]C(=O)OCC=O + [H] | 460 |
| C-N | [NH]CN + O=[C]OCC=O | 437 |
| N-H | [NH]CNC(=O)OCC=O + [H] | 431 |
| C-O | NCN[C]=O + [O]CC=O | 419 |
| C-H | N[CH]NC(=O)OCC=O + [H] | 397 |
| C-N | [CH2]N + [NH]C(=O)OCC=O | 392 |
| C-H | NCNC(=O)OC[C]=O + [H] | 376 |
| C-H | NCNC(=O)O[CH]C=O + [H] | 374 |
| C-N | [NH2] + [CH2]NC(=O)OCC=O | 353 |
| C-C | [CH2]OC(=O)NCN + [CH]=O | 340 |
| C-O | NCNC([O])=O + [CH2]C=O | 339 |

CC(=O)NCNCBr

| bond | radicals formed | bond dissociation enthalpy (kJ/mol) |
| --- | --- | --- |
| N-H | CC(=O)NC[N]CBr + [H] | 431 |
| C-H | [CH2]C(=O)NCNCBr + [H] | 413 |
| C-N | C[C]=O + [NH]CNCBr | 412 |
| C-H | CC(=O)NCN[CH]Br + [H] | 406 |
| C-N | CC([NH])=O + [CH2]NCBr | 392 |
| C-H | CC(=O)N[CH]NCBr + [H] | 391 |
| C-C | [CH3] + O=[C]NCNCBr | 377 |
| C-N | CC(=O)NC[NH] + [CH2]Br | 377 |
| C-N | [CH2]NC(C)=O + [NH]CBr | 357 |

COC(Cl)CN

| bond | radicals formed | bond dissociation enthalpy (kJ/mol) |
| --- | --- | --- |
| N-H | COC(Cl)C[NH] + [H] | 426 |
| C-H | [CH2]OC(Cl)CN + [H] | 412 |
| C-H | CO[C](Cl)CN + [H] | 402 |
| C-H | COC(Cl)[CH]N + [H] | 379 |
| C-O | C[O] + NC[CH]Cl | 373 |
| C-N | [CH2]C(Cl)OC + [NH2] | 365 |
| C-Cl | CO[CH]CN + [Cl] | 358 |
| C-C | CO[CH]Cl + [CH2]N | 348 |
| C-O | [CH3] + NCC([O])Cl | 346 |